# Reaction energies, calculated (gas phase, 298.15 K, from a machine-learned potential, ±0.6 kcal/mol)

reaction                                                                                   type                                heat of reaction (kcal/mol)  ΔG (kcal/mol)
FC(F)(F)COc1cccc(S)c1 + chlorine, ClCl -> FC(F)(F)COc1cc(S)ccc1Cl + hydrogen chloride, Cl  chlorination of the aromatic ring   -26.6                        -26.3
CC(=O)CCC(C)N(C)C + methane, C -> CCCC(C)=O + CCN(C)C                                      exchange of groups with methane     4.1                          0.4
CC(=O)c1ccc(S)cn1 + water, O -> CC(O)(O)c1ccc(S)cn1                                        hydration of the carbonyl group     -4.1                         7.8
C#Cc1csc(OC)n1 + chlorine, ClCl -> C#Cc1nc(OC)sc1Cl + hydrogen chloride, Cl                chlorination of the aromatic ring   -24.4                        -24.0
NC(=O)N1CCN(Cl)CC1 + chlorine, ClCl -> NC(=O)N1CCN(Cl)CC1Cl + hydrogen chloride, Cl        chlorination of a saturated carbon  -30.0                        -29.2
O=S(=O)(O)OC1CCCC1Br -> O=S(=O)(O)OC1C=CCC1 + hydrogen bromide, Br                         loss of hydrogen bromide            15.5                         4.4